Geometry and vibrations (computed, isolated molecules, Å, at the energy minimum):

O=C(O)C[C@H](F)Oc1ccccc1, C9H9FO3

Frequencies (harmonic, cm-1): 32, 34, 49, 92, 147, 169, 257, 305, 336, 400, 419, 483, 514, 538, 586, 623, 628, 657, 681, 703, 767, 812, 838, 911, 914, 950, 980, 1000, 1018, 1033, 1048, 1098, 1105, 1163, 1172, 1179, 1197, 1249, 1268, 1304, 1326, 1360, 1381, 1415, 1459, 1462, 1494, 1534, 1642, 1653, 1821, 3081, 3097, 3144, 3187, 3194, 3207, 3214, 3221, 3766
Zero-point energy: 445 kJ/mol
Entropy at 298.15 K (vibrations below 60 cm^-1 counted as 60): 449.9 J/(mol K)
Rotational constants (GHz): 1.588, 0.431, 0.377

22
O=C(O)C[C@H](F)Oc1ccccc1 C9H9FO3
O 0.755 -2.882 -0.729
C 0.335 -3.109 0.375
O -0.346 -4.226 0.686
C 0.529 -2.224 1.575
C 0.770 -0.796 1.159
F 1.216 -0.095 2.267
O -0.432 -0.275 0.727
C -0.392 0.866 -0.046
C 0.693 1.734 -0.079
C 0.630 2.859 -0.899
C -0.501 3.123 -1.659
C -1.585 2.252 -1.599
C -1.534 1.122 -0.796
H -0.395 -4.750 -0.124
H -0.336 -2.276 2.231
H 1.396 -2.588 2.126
H 1.536 -0.705 0.390
H 1.561 1.560 0.537
H 1.473 3.534 -0.927
H -0.540 3.999 -2.289
H -2.473 2.448 -2.184
H -2.360 0.428 -0.743

O=C(O)C[C@H](F)S, C3H5FO2S

Frequencies (harmonic, cm-1): 46, 84, 150, 243, 289, 359, 404, 488, 534, 624, 674, 774, 882, 899, 972, 1064, 1113, 1170, 1244, 1278, 1338, 1366, 1431, 1457, 1825, 2700, 3074, 3107, 3132, 3767
Zero-point energy: 218 kJ/mol
Entropy at 298.15 K (vibrations below 60 cm^-1 counted as 60): 368.6 J/(mol K)
Rotational constants (GHz): 4.839, 1.097, 1.021

12
O=C(O)C[C@H](F)S C3H5FO2S
O 1.580 -1.318 -0.584
C 0.501 -0.915 -0.925
O -0.200 -1.451 -1.940
C -0.215 0.265 -0.319
C 0.214 0.487 1.112
F -0.226 -0.594 1.857
S -0.384 2.031 1.808
H 0.339 -2.169 -2.295
H -1.292 0.114 -0.372
H 0.030 1.141 -0.919
H 1.299 0.517 1.192
H -1.646 1.892 1.385

O=C(O)CC[C@H](F)Br, C4H6BrFO2

Frequencies (harmonic, cm-1): 36, 46, 121, 184, 269, 299, 364, 390, 511, 553, 602, 646, 664, 828, 876, 992, 1053, 1088, 1125, 1173, 1202, 1251, 1308, 1333, 1352, 1422, 1436, 1466, 1479, 1813, 3060, 3069, 3110, 3117, 3164, 3770
Zero-point energy: 270 kJ/mol
Entropy at 298.15 K (vibrations below 60 cm^-1 counted as 60): 394.6 J/(mol K)
Rotational constants (GHz): 2.234, 0.741, 0.633

14
O=C(O)CC[C@H](F)Br C4H6BrFO2
O -0.604 1.758 0.646
C -1.250 0.776 0.384
O -2.530 0.623 0.768
C -0.764 -0.413 -0.397
C 0.673 -0.273 -0.865
C 1.694 -0.227 0.244
F 2.936 -0.090 -0.302
Br 1.684 -1.869 1.294
H -2.767 1.420 1.258
H -1.428 -0.532 -1.254
H -0.899 -1.301 0.219
H 0.929 -1.102 -1.524
H 0.793 0.655 -1.425
H 1.533 0.576 0.954